Calculated enthalpies of isomers (isolated molecules, 298.15 K, ±1.1 kJ/mol):

**C5H7ClO2**

isomer,relative enthalpy (kJ/mol)
C=C[C@@H](O)O/C=C/Cl,4.4
C=C[C@@H](O)O/C=C\Cl,0.0

**C13H22O**

isomer,relative enthalpy (kJ/mol)
C=C[C@@H](CCO)C[C@@H](C=C)C1CCC1,2.2
C=C[C@@H](CCO)C[C@H](C=C)C1CCC1,0.0

**C14H24ClN3OS**

isomer,relative enthalpy (kJ/mol)
Cl[C@@H]1CCO[C@@H]2CCSC[C@@]12/N=N/[C@H]1CCCCNC1,21.1
Cl[C@@H]1CCO[C@@H]2CCSC[C@@]12/N=N/[C@@H]1CCCCNC1,0.0

**C14H24FN3OSi**

isomer,relative enthalpy (kJ/mol)
C[Si](C)(C)N1CCC[C@@H](O[C@H]2c3n[nH]cc3[C@H]2F)CC1,10.1
C[Si](C)(C)N1CCC[C@@H](O[C@@H]2c3n[nH]cc3[C@@H]2F)CC1,4.5
C[Si](C)(C)N1CCC[C@@H](O[C@@H]2c3n[nH]cc3[C@H]2F)CC1,2.7
C[Si](C)(C)N1CCC[C@@H](O[C@H]2c3n[nH]cc3[C@@H]2F)CC1,0.0